One bond to hydrogen stretched or pressed: computed positions (Å) and forces (eV/Å, ±0.009); atoms in the order of the SMILES, hydrogens last

molecule,bond,relaxed length (Å),length (Å),"force on H, away from its neighbour (eV/Å)",energy above the relaxed shape (eV)
C#C[C@H]1CC[C@H](CO)C1=O,C5–H16,1.094,1.005,3.627,0.146
c1cnc([C@H]2CO2)c(C2CCC2)c1,C6–H18,1.081,0.952,6.659,0.380
C#C[C@H](C=C)O/C=C/CN,C1–H11,1.061,1.380,-5.507,1.173
O=[N+]([O-])OCCl,C5–H8,1.083,1.192,-2.745,0.165
CC(C)(C)/C(=C\C(F)F)C1CC1,C11–H25,1.079,1.186,-2.760,0.164
CP(C)(=O)CCO,C1–H10,1.088,1.001,3.810,0.154
C=CC[C@H]1C[C@@H]1/C=C/C(=C)C,C8–H22,1.084,1.193,-2.695,0.161
CC(C)(C)[C@H](O)CC#N,C3–H14,1.090,1.002,3.694,0.147

**C#C[C@H]1CC[C@H](CO)C1=O**

20
positions, forces
C -1.483 -2.618 2.279 0.030 0.042 -0.019
C -0.844 -1.699 1.831 -0.020 -0.030 0.023
C -0.066 -0.612 1.261 -0.013 -0.023 0.003
C 1.230 -1.018 0.546 -0.019 -0.056 -0.038
C 1.485 0.143 -0.421 -1.199 -2.670 -1.698
C 0.099 0.468 -0.975 -0.045 -0.101 -0.083
C -0.096 1.865 -1.542 0.003 -0.002 0.013
O -1.376 2.033 -2.108 -0.003 0.003 0.003
C -0.828 0.198 0.199 0.036 0.015 -0.031
O -1.958 0.603 0.310 -0.033 0.001 0.012
H -2.052 -3.419 2.680 -0.004 -0.005 -0.001
H 0.170 0.112 2.048 0.003 0.013 0.017
H 2.047 -1.191 1.242 -0.003 0.008 -0.006
H 1.058 -1.939 -0.010 -0.002 -0.019 0.009
H 2.201 -0.109 -1.199 -0.022 -0.069 -0.052
H 1.844 0.936 0.082 1.295 2.856 1.823
H -0.167 -0.260 -1.750 -0.010 0.026 0.030
H 0.626 2.045 -2.337 0.002 0.004 0.000
H 0.088 2.602 -0.751 -0.001 0.007 0.000
H -2.012 1.788 -1.427 0.006 -0.001 -0.006

**c1cnc([C@H]2CO2)c(C2CCC2)c1**

26
positions, forces
C 2.760 1.306 -0.315 0.017 0.012 0.010
C 2.772 0.662 -1.542 0.020 -0.010 -0.036
N 1.794 -0.152 -1.949 0.010 0.010 0.004
C 0.758 -0.340 -1.128 -0.019 -0.034 0.000
C -0.306 -1.258 -1.632 -0.080 0.016 0.008
C 0.029 -2.612 -2.050 -6.153 1.899 -0.595
O -0.629 -2.376 -0.797 -0.032 0.043 0.065
C 0.635 0.272 0.129 0.009 0.008 -0.001
C -0.551 0.022 1.008 0.004 0.007 0.000
C -1.986 0.287 0.482 -0.007 0.001 0.015
C -2.360 0.742 1.909 0.028 0.006 -0.008
C -0.860 0.992 2.170 0.002 -0.004 0.014
C 1.674 1.105 0.528 -0.012 0.002 0.004
H 3.580 1.948 -0.026 -0.009 -0.008 -0.004
H 3.598 0.794 -2.229 -0.019 0.000 0.012
H -1.174 -0.782 -2.078 0.009 -0.011 0.010
H -0.580 -3.108 -2.794 -0.077 0.052 -0.005
H 0.935 -2.896 -1.983 6.336 -1.981 0.525
H -0.512 -1.001 1.385 0.000 -0.008 0.000
H -1.993 1.128 -0.213 0.003 0.008 -0.006
H -2.525 -0.552 0.052 -0.006 -0.012 -0.008
H -2.730 -0.093 2.501 -0.008 -0.004 0.000
H -3.039 1.585 2.013 -0.009 0.005 0.002
H -0.456 0.760 3.154 -0.007 0.005 -0.008
H -0.592 2.014 1.902 -0.001 -0.004 0.002
H 1.633 1.593 1.492 0.000 0.000 0.005

**C#C[C@H](C=C)O/C=C/CN**

21
positions, forces
C -2.500 1.305 -0.235 -4.003 2.633 -3.068
C -1.644 0.754 0.410 0.119 -0.072 0.086
C -0.605 0.086 1.200 0.014 -0.011 0.000
C -0.872 0.103 2.678 -0.006 -0.006 0.033
C -1.978 0.562 3.254 0.005 0.007 -0.047
O 0.669 0.698 1.021 0.002 -0.008 -0.014
C 1.290 0.486 -0.172 -0.012 0.007 0.036
C 0.844 -0.178 -1.239 -0.018 -0.018 -0.028
C 1.702 -0.343 -2.459 0.020 0.010 0.008
N 2.103 -1.719 -2.760 -0.002 0.001 -0.006
H -3.469 1.945 -0.981 3.868 -2.553 2.974
H -0.532 -0.956 0.869 0.004 0.008 -0.001
H -0.067 -0.314 3.271 -0.006 0.003 -0.007
H -2.782 0.987 2.668 0.008 -0.005 0.002
H -2.099 0.520 4.325 -0.001 -0.002 0.027
H 2.266 0.953 -0.165 0.020 0.013 0.000
H -0.145 -0.618 -1.261 0.004 0.004 0.001
H 1.183 0.040 -3.339 0.004 0.000 0.012
H 2.607 0.255 -2.345 -0.012 -0.010 -0.010
H 1.288 -2.277 -2.979 -0.008 -0.004 -0.002
H 2.518 -2.137 -1.936 0.001 0.004 0.004

**O=[N+]([O-])OCCl**

8
positions, forces
O 0.457 1.486 -0.667 0.006 -0.006 0.010
N 0.741 1.069 0.422 0.014 0.050 -0.024
O 1.301 1.590 1.336 -0.013 -0.011 -0.008
O 0.381 -0.289 0.720 -0.048 -0.135 -0.004
C -0.400 -0.885 -0.283 0.072 -2.467 0.547
Cl -2.099 -0.389 -0.185 0.058 -0.036 0.011
H -0.037 -0.637 -1.272 0.006 -0.087 0.005
H -0.339 -2.052 -0.050 -0.096 2.690 -0.539

**CC(C)(C)/C(=C\C(F)F)C1CC1**

28
positions, forces
C -1.368 -0.311 -1.661 -0.014 0.032 0.018
C -0.452 -0.824 -0.543 0.010 0.010 -0.019
C 0.398 -1.943 -1.158 0.005 0.002 0.024
C -1.356 -1.377 0.566 0.004 0.023 0.001
C 0.427 0.301 0.025 -0.049 -0.016 -0.006
C 1.452 0.126 0.870 0.036 0.016 0.009
C 1.944 -1.131 1.490 -0.004 -0.038 0.023
F 3.102 -1.542 0.893 -0.002 0.010 -0.002
F 2.259 -0.882 2.795 -0.006 0.004 -0.016
C 0.076 1.693 -0.380 -0.047 0.032 -0.030
C -1.004 2.433 0.375 -1.627 1.396 -1.397
C 0.426 2.893 0.446 -0.040 0.027 -0.024
H -1.990 -1.135 -2.010 -0.002 -0.012 -0.006
H -0.796 0.056 -2.513 -0.001 -0.003 0.003
H -2.025 0.486 -1.316 0.014 -0.013 -0.008
H 1.020 -2.463 -0.435 0.000 -0.002 -0.008
H 1.056 -1.542 -1.929 -0.001 0.003 -0.001
H -0.258 -2.681 -1.621 -0.005 -0.009 -0.006
H -0.789 -1.781 1.403 0.005 -0.012 0.004
H -1.986 -2.173 0.167 -0.008 -0.009 0.001
H -2.006 -0.593 0.955 0.000 -0.002 -0.005
H 2.029 0.987 1.182 -0.006 -0.002 -0.002
H 1.256 -1.969 1.482 0.009 0.014 -0.001
H 0.063 1.863 -1.448 0.010 -0.002 -0.007
H -1.784 3.077 -0.244 1.797 -1.502 1.461
H -1.399 1.948 1.255 -0.083 0.039 -0.023
H 0.944 2.749 1.381 -0.008 0.003 0.016
H 0.692 3.794 -0.085 0.014 0.009 -0.003

**CP(C)(=O)CCO**

18
positions, forces
C 0.159 -0.936 2.012 -2.373 -1.083 -2.512
P 0.244 0.192 0.616 -0.054 -0.031 -0.050
C 1.916 0.012 -0.029 -0.008 0.011 0.032
O -0.102 1.596 0.950 0.012 0.004 0.012
C -0.848 -0.485 -0.656 -0.004 -0.008 -0.029
C -1.137 0.577 -1.722 -0.032 0.005 0.020
O -1.902 1.640 -1.208 0.027 -0.007 0.011
H 0.390 -1.957 1.710 -0.054 0.001 -0.041
H -0.845 -0.898 2.432 -0.018 -0.024 -0.066
H 0.812 -0.638 2.709 2.486 1.124 2.660
H 2.618 0.373 0.721 0.003 0.007 -0.010
H 2.143 -1.025 -0.270 0.004 -0.016 -0.002
H 2.020 0.625 -0.922 0.004 0.002 -0.011
H -0.397 -1.376 -1.099 0.002 0.008 0.009
H -1.790 -0.775 -0.186 0.008 0.004 0.006
H -1.718 0.133 -2.529 0.009 0.000 -0.006
H -0.197 0.938 -2.155 0.002 0.005 -0.006
H -1.423 1.976 -0.435 -0.012 -0.002 -0.016

**C=CC[C@H]1C[C@@H]1/C=C/C(=C)C**

27
positions, forces
C -1.658 -1.156 -2.206 0.002 0.024 0.008
C -1.707 -2.410 -1.760 0.007 -0.015 0.008
C -1.332 -2.858 -0.376 -0.018 0.035 -0.008
C -1.014 -1.738 0.575 -0.007 -0.036 -0.025
C -0.044 -1.958 1.692 0.001 0.002 0.063
C 0.351 -1.094 0.516 -0.004 0.033 0.019
C 0.464 0.361 0.691 0.117 -0.093 -0.150
C 1.292 1.142 -0.019 1.430 -1.025 -1.636
C 1.404 2.592 0.122 0.077 -0.070 -0.104
C 2.257 3.277 -0.654 0.032 0.020 -0.027
C 0.548 3.284 1.140 -0.034 -0.028 0.042
H -1.943 -0.919 -3.221 -0.002 -0.001 -0.005
H -1.329 -0.339 -1.578 -0.004 -0.010 -0.008
H -2.034 -3.194 -2.435 0.000 -0.002 -0.005
H -0.467 -3.526 -0.443 0.015 -0.013 0.002
H -2.143 -3.469 0.030 -0.004 -0.005 0.010
H -1.833 -1.060 0.780 -0.009 0.009 0.004
H -0.223 -1.456 2.632 0.006 -0.016 -0.026
H 0.420 -2.930 1.775 -0.004 0.005 -0.005
H 1.039 -1.533 -0.194 0.008 0.005 -0.009
H -0.188 0.804 1.436 0.002 0.031 0.008
H 2.001 0.637 -0.835 -1.609 1.132 1.842
H 2.871 2.771 -1.388 -0.014 0.006 0.019
H 2.356 4.350 -0.571 -0.002 -0.002 0.004
H -0.512 3.116 0.940 0.019 0.004 0.002
H 0.752 2.906 2.143 -0.008 0.007 -0.020
H 0.733 4.355 1.133 0.004 0.002 -0.005

**CC(C)(C)[C@H](O)CC#N**

22
positions, forces
C 1.564 -1.207 -0.573 -0.014 -0.028 0.002
C 0.534 -0.081 -0.492 0.066 -0.073 -0.003
C 1.270 1.254 -0.398 2.195 -2.659 0.191
C -0.339 -0.106 -1.745 0.017 -0.012 -0.028
C -0.304 -0.301 0.775 0.025 0.003 0.006
O -0.955 -1.552 0.656 -0.014 -0.016 0.021
C -1.342 0.803 1.027 0.006 0.017 -0.020
C -2.103 0.488 2.234 -0.034 -0.020 0.074
N -2.666 0.159 3.190 0.031 0.025 -0.060
H 1.077 -2.176 -0.654 0.004 -0.003 0.001
H 2.199 -1.216 0.314 0.001 0.002 0.001
H 2.204 -1.065 -1.444 -0.009 0.006 0.003
H 1.843 1.327 0.529 0.034 -0.064 -0.021
H 0.645 2.036 -0.447 -2.329 2.862 -0.170
H 1.970 1.345 -1.229 0.045 -0.061 0.011
H -0.910 -1.031 -1.802 0.004 0.015 0.003
H -1.033 0.733 -1.777 -0.019 0.014 0.002
H 0.293 -0.037 -2.631 -0.006 -0.003 0.015
H 0.385 -0.317 1.629 -0.004 0.002 -0.007
H -1.382 -1.757 1.493 0.005 0.000 -0.021
H -0.864 1.772 1.158 0.003 -0.006 0.003
H -2.033 0.864 0.188 -0.006 -0.001 -0.002